Geometry and vibrations (computed, isolated molecules, Å, at the energy minimum)

CC(=O)N[C@H]1c2cscc2C[C@H](CO)[C@@H]1S(N)(=O)=O, C11H16N2O4S2

Vibrational wavenumbers, cm⁻¹: 40, 62, 69, 80, 93, 102, 136, 144, 176, 180, 206, 222, 239, 242, 264, 279, 306, 319, 360, 379, 424, 449, 467, 487, 513, 525, 533, 544, 550, 582, 613, 617, 653, 682, 698, 727, 774, 804, 819, 849, 879, 880, 901, 925, 978, 989, 992, 1003, 1025, 1060, 1081, 1106, 1121, 1131, 1153, 1175, 1183, 1195, 1204, 1220, 1238, 1261, 1270, 1283, 1308, 1314, 1344, 1360, 1375, 1394, 1403, 1410, 1429, 1468, 1479, 1485, 1494, 1495, 1530, 1555, 1586, 1625, 1728, 3018, 3021, 3037, 3056, 3057, 3068, 3082, 3094, 3136, 3162, 3240, 3246, 3420, 3555, 3625, 3855
Zero-point energy: 174.3 kcal/mol
Entropy at 298.15 K (vibrations below 60 cm^-1 counted as 60): 578.5 J/(mol K)
Rotational constants (GHz): 0.456, 0.274, 0.202

35
CC(=O)N[C@H]1c2cscc2C[C@H](CO)[C@@H]1S(N)(=O)=O C11H16N2O4S2
H -0.91 -1.84 2.44
H 4.25 0.27 -1.16
N 1.76 -0.04 -0.73
S 0.39 2.02 1.30
O 1.50 1.79 -2.02
N -0.15 2.94 0.09
H 1.06 -2.26 -2.36
C -1.49 -0.09 1.33
C -0.04 0.29 0.98
C 3.73 1.18 -1.42
H -3.50 -0.20 0.65
H 0.60 -0.21 1.71
H -2.33 -0.17 -0.67
C 0.35 -0.21 -0.43
H 2.41 -0.54 -0.15
H -1.75 0.41 2.27
C -0.04 -1.66 -0.55
H -0.17 0.38 -1.18
S -0.29 -4.05 -1.41
H -3.53 1.85 -0.28
H 0.36 2.76 -0.77
C -2.56 0.26 0.31
C 2.23 1.02 -1.43
O -2.73 1.67 0.21
H 4.05 1.53 -2.39
C -1.16 -3.62 -0.00
C 0.39 -2.49 -1.55
H 3.96 1.95 -0.68
C -0.93 -2.32 0.35
H -1.78 -4.34 0.50
O -0.33 2.37 2.49
O 1.82 2.07 1.27
H -1.15 2.87 0.00
C -1.51 -1.61 1.55
H -2.52 -1.96 1.75

OB(O)[N@]1C[C@H]1O, C2H6BNO3

Vibrational wavenumbers, cm⁻¹: 78, 123, 144, 225, 340, 434, 477, 486, 529, 550, 677, 732, 864, 950, 990, 1032, 1056, 1085, 1137, 1146, 1181, 1281, 1323, 1423, 1436, 1489, 1523, 3112, 3132, 3213, 3832, 3881, 3888
Zero-point energy: 62.6 kcal/mol
Entropy at 298.15 K (vibrations below 60 cm^-1 counted as 60): 356.2 J/(mol K)
Rotational constants (GHz): 5.352, 1.769, 1.413

13
OB(O)[N@]1C[C@H]1O C2H6BNO3
H -1.52 1.61 1.32
H 0.15 -1.43 -1.10
C -0.20 0.76 -1.23
H 0.29 1.62 -1.67
C 0.62 -0.45 -1.04
H 2.48 -0.87 -0.87
N 0.29 0.36 0.08
H -1.26 0.65 -1.45
O -1.43 0.77 1.78
B -0.47 -0.03 1.23
H -0.69 -1.35 2.62
O -0.18 -1.23 1.82
O 1.93 -0.42 -1.51

C#C[C@H]1C[C@H](/C=N/c2ccc(OC)cc2C)CC[C@H]1P(C)C, C19H26NOP

Vibrational wavenumbers, cm⁻¹: 19, 24, 36, 44, 64, 87, 91, 106, 118, 124, 128, 159, 168, 195, 210, 225, 236, 238, 243, 259, 270, 277, 291, 301, 325, 348, 372, 404, 410, 441, 455, 471, 487, 566, 576, 598, 602, 635, 648, 650, 671, 690, 725, 732, 736, 758, 807, 821, 825, 826, 844, 872, 886, 894, 912, 922, 936, 947, 963, 975, 978, 1013, 1015, 1048, 1065, 1072, 1087, 1089, 1099, 1136, 1145, 1183, 1190, 1204, 1216, 1218, 1229, 1240, 1256, 1280, 1295, 1307, 1311, 1318, 1327, 1328, 1340, 1346, 1352, 1379, 1386, 1396, 1416, 1417, 1458, 1466, 1471, 1476, 1481, 1482, 1485, 1485, 1491, 1499, 1500, 1506, 1518, 1536, 1627, 1662, 1702, 2166, 2989, 2995, 3006, 3018, 3018, 3022, 3024, 3029, 3039, 3041, 3050, 3077, 3078, 3085, 3092, 3106, 3107, 3110, 3126, 3127, 3133, 3156, 3181, 3188, 3220, 3461
Zero-point energy: 255.6 kcal/mol
Entropy at 298.15 K (vibrations below 60 cm^-1 counted as 60): 677.4 J/(mol K)
Rotational constants (GHz): 0.706, 0.083, 0.080

48
C#C[C@H]1C[C@H](/C=N/c2ccc(OC)cc2C)CC[C@H]1P(C)C C19H26NOP
C 0.95 0.29 1.64
H 5.45 0.22 1.94
C 3.26 -0.26 2.31
H -1.71 -0.25 -5.11
O -3.85 3.96 -4.28
H 2.71 -2.32 0.55
C 1.54 -2.07 2.33
C -1.47 1.35 -2.10
C -1.98 2.49 -1.47
H 0.49 -4.40 3.71
N -0.69 0.40 -1.41
H 2.75 -1.58 5.20
H 1.62 -0.32 3.58
C 1.85 -0.57 2.54
H 1.15 -2.37 5.18
H -1.77 2.65 -0.43
C 0.25 0.82 -0.67
H 1.92 -5.38 4.09
C 4.42 0.00 2.11
H -3.56 5.78 -3.32
C -4.37 5.13 -3.67
P 2.61 -3.18 3.36
H -0.19 -0.09 -4.23
H 2.14 0.09 -0.11
H -0.28 -1.73 0.20
C 1.10 -0.09 0.17
C 1.51 -4.65 3.40
H 0.90 -1.83 -1.09
H 0.50 -2.22 2.64
C -2.58 2.01 -4.13
H -2.83 1.85 -5.16
C -3.08 3.16 -3.50
H 2.58 -3.24 5.78
C -1.79 1.10 -3.44
H -1.49 -1.02 -3.52
H 0.49 1.89 -0.60
C -2.78 3.39 -2.16
H 1.40 -3.49 0.70
H -3.18 4.26 -1.65
H 1.47 -5.12 2.41
H -0.09 0.14 1.95
C 2.23 -2.52 5.03
C 0.78 -1.56 -0.04
C -1.27 -0.13 -4.12
C 1.66 -2.44 0.85
H -5.02 4.88 -2.83
H -4.94 5.64 -4.43
H 1.19 1.34 1.79